Geometry (computed, gas phase, Å, at the energy minimum)

C[Si](C)(C)[C@@H]1N[C@@H]1CC(=O)O, C7H15NO2Si

Rotational constants (GHz): 1.400, 0.658, 0.555

26
C7H15NO2Si
H -1.507 1.222 2.573
C 0.096 -0.871 -1.735
H 1.206 -2.068 2.374
H 1.111 0.380 -3.137
H 1.689 1.309 2.166
H 1.247 1.803 0.532
H -2.434 0.061 1.626
H -1.054 -1.927 -0.255
C -0.235 -1.213 -0.324
O -0.563 2.411 -1.408
C -0.422 1.505 -2.188
O -1.282 1.290 -3.208
H -0.530 -2.192 2.662
H 0.846 -2.708 -1.271
Si 0.005 -0.219 1.251
C -1.566 0.723 1.604
H -1.959 1.975 -3.139
H -1.736 1.488 0.845
H 2.347 0.431 0.785
N 0.996 -1.746 -0.991
C 0.304 -1.492 2.586
C 1.461 0.941 1.164
H 0.429 -1.018 3.561
H 1.419 0.784 -1.439
C 0.662 0.467 -2.147
H -0.531 -1.336 -2.486

C[Si](C)(C)[C@@H]1N[C@H]1CC(=O)O, C7H15NO2Si

Rotational constants (GHz): 1.756, 0.464, 0.458

26
C7H15NO2Si
C -0.561 -0.254 2.848
H -0.157 0.158 3.774
H 0.459 2.799 2.175
H 0.264 -0.679 -3.570
C 2.122 0.058 1.415
O -2.611 -0.281 -3.603
H -1.630 -0.036 2.827
C -0.425 -0.293 -0.187
N 0.130 -1.566 -0.743
O -1.941 -1.979 -2.345
Si 0.299 0.470 1.362
H 0.541 2.746 0.414
H -0.449 0.855 -3.099
C -1.749 -0.802 -2.948
H 2.657 0.422 0.537
H 0.978 -1.838 -0.261
C 0.049 2.315 1.287
C -0.360 -0.191 -2.817
H 2.300 -1.015 1.504
H -0.443 -1.337 2.884
H 1.322 0.101 -1.457
C 0.318 -0.308 -1.473
H -1.508 -0.274 -0.285
H -1.011 2.568 1.232
H 2.577 0.528 2.288
H -1.171 -2.167 -1.759

C[Si](C)(C)[C@@H]1N[C@H]1CF, C6H14FNSi

Rotational constants (GHz): 2.078, 0.759, 0.687

23
C6H14FNSi
H -3.081 -1.635 0.710
H 2.729 -0.107 -2.107
C -2.802 -0.792 1.340
H -0.868 -1.689 -0.310
C -1.774 0.039 0.648
C -0.760 -0.611 -0.221
H 1.881 2.365 -0.381
H 1.122 -0.099 -2.836
H 2.032 -1.657 1.040
H -1.655 1.010 -1.134
H 0.308 2.349 -1.158
H 3.012 -0.193 1.009
Si 0.971 0.077 -0.369
H 1.732 -1.560 -2.063
C 1.707 -0.472 -1.994
H 1.559 -0.265 2.011
C 1.988 -0.567 1.055
H -1.492 0.952 1.160
H -3.690 -0.210 1.587
H 0.427 2.310 0.604
F -2.284 -1.285 2.532
N -1.938 0.094 -0.804
C 0.876 1.944 -0.319

C[Si](C)(C)[C@@H]1N[C@H]1Cc1ccccc1, C12H19NSi

Rotational constants (GHz): 1.022, 0.349, 0.311

33
C12H19NSi
H 2.180 4.063 1.402
C 0.251 1.318 1.942
C 1.930 3.037 1.631
H 1.765 -1.704 -0.921
C 1.270 0.408 2.226
H -0.852 -1.649 0.896
H 3.972 2.429 1.903
C 2.937 2.120 1.912
N -2.615 -0.568 0.358
C -0.935 -3.207 -2.017
H -0.183 3.353 1.429
H -2.005 -3.418 -1.981
H 3.379 0.086 2.437
H -1.422 1.138 -0.289
H 1.460 -0.044 -1.419
H 1.674 -1.308 -2.637
C 0.598 2.635 1.646
H -1.370 0.053 2.574
C -1.513 0.382 0.485
H -3.093 -0.411 -0.523
C -1.474 -0.319 -2.856
C -1.215 -1.018 0.088
H -0.574 -3.472 -3.012
C 1.247 -1.087 -1.658
Si -0.590 -1.415 -1.624
H -1.097 -0.513 -3.862
H -1.849 1.691 2.142
H -2.548 -0.508 -2.873
H 1.015 -0.618 2.462
C -1.184 0.868 1.874
H -0.443 -3.865 -1.300
H -1.318 0.740 -2.648
C 2.602 0.804 2.213

C[Si](C)(C)[C@@H]1N[C@@H]1N, C5H14N2Si

Rotational constants (GHz): 2.324, 1.230, 1.124

22
C5H14N2Si
H -0.375 0.564 2.789
H -0.318 3.016 0.341
H 2.645 -0.764 -1.632
C -1.112 2.281 0.202
C -1.845 -0.675 0.066
C 0.841 0.364 -1.034
C 0.330 0.298 1.999
H 1.643 -2.852 -0.837
H 1.211 0.931 2.119
H -2.319 -0.541 -0.908
H 1.338 1.283 -1.329
H 1.895 -1.917 0.470
H -0.192 -1.106 -2.021
H -1.488 -1.702 0.139
N 1.362 -1.990 -0.387
H -1.567 2.464 -0.773
H 0.630 -0.738 2.156
N 0.617 -0.525 -2.222
Si -0.449 0.537 0.316
H -2.612 -0.523 0.827
H -1.871 2.463 0.964
C 1.636 -0.869 -1.245

C[Si](C)(C)[C@@H]1N[C@H]1N, C5H14N2Si

Rotational constants (GHz): 2.524, 1.024, 0.969

22
C5H14N2Si
H 1.152 2.462 1.252
C 1.515 -0.734 -1.138
H 0.496 -1.695 1.432
H -0.966 -2.016 -0.316
H -1.397 0.546 1.338
H -3.014 -1.161 1.591
H -2.876 -2.669 1.002
H -0.868 2.497 -1.090
Si 0.549 0.629 -0.298
C -0.735 -0.141 0.815
C -0.314 1.688 -1.568
H 2.467 2.145 0.121
H 0.400 2.138 -2.259
C 1.701 1.672 0.737
N -2.720 -1.693 0.783
H 2.204 1.070 1.495
H -1.023 1.099 -2.152
N -0.420 -1.331 1.679
H 0.886 -1.324 -1.806
H 2.318 -0.304 -1.738
H 1.979 -1.415 -0.422
C -1.333 -1.463 0.540